Distorted molecules, computed positions (Å), relaxed positions (Å), forces (kcal/mol/Å, ±0.2) and work on the way back, half of force times distance (kcal/mol). Atoms in the order of the SMILES, hydrogens last

**O=C(O)C/C=C/c1cccc(CC(=O)O)c1**

atom x y z x0 y0 z0 Fx Fy Fz work
O1 -1.611 4.667 -1.467 -1.616 4.499 -1.602 8.1 -138.2 -140.3 21.1
C2 -1.524 3.761 -2.533 -1.512 3.822 -2.590 -1.0 160.0 66.3 3.0
O3 -2.099 4.121 -3.754 -2.150 4.112 -3.744 -24.9 31.4 52.9 0.8
C4 -0.564 2.591 -2.750 -0.660 2.587 -2.732 -152.9 -64.4 105.8 8.4
C5 -0.166 2.042 -1.383 -0.162 2.080 -1.419 49.2 2.8 20.5 -0.2
C6 -0.208 0.702 -1.012 -0.292 0.805 -1.041 -85.6 99.3 -173.5 11.2
C7 0.090 0.196 0.140 0.170 0.217 0.222 140.4 -59.4 222.0 14.1
C8 1.013 0.879 1.113 0.945 0.920 1.153 -22.9 13.3 44.2 1.9
C9 1.381 0.366 2.432 1.346 0.314 2.331 -178.2 -149.2 -183.3 16.3
C10 0.997 -1.005 2.718 0.986 -1.005 2.606 -90.9 145.9 -270.3 15.6
C11 0.274 -1.779 1.715 0.217 -1.719 1.695 40.6 157.9 -33.5 3.9
C12 -0.198 -3.050 1.862 -0.169 -3.155 1.963 162.6 -170.0 105.2 16.6
C13 0.596 -4.231 1.018 0.568 -4.065 1.015 -139.3 122.8 -106.3 12.3
O14 0.201 -4.400 -0.186 0.172 -4.414 -0.065 47.7 -21.6 95.0 5.2
O15 1.711 -4.439 1.567 1.774 -4.425 1.503 71.2 -53.0 -2.5 2.0
C16 -0.058 -1.167 0.469 -0.179 -1.102 0.509 -55.3 9.7 -3.0 3.6
H17 -2.681 4.975 -3.609 -2.651 4.921 -3.576 42.0 -55.6 -0.7 2.1
H18 0.146 2.826 -3.375 0.171 2.868 -3.386 90.0 33.8 -72.9 2.2
H19 -1.260 1.815 -3.241 -1.229 1.829 -3.269 28.5 21.1 9.9 0.5
H20 0.400 2.821 -0.690 0.306 2.809 -0.772 -33.6 -40.7 -33.7 3.2
H21 -0.786 -0.022 -1.639 -0.796 0.116 -1.712 13.8 19.9 -2.2 1.4
H22 1.268 1.972 1.036 1.237 1.942 0.955 -3.7 -30.2 -12.7 1.0
H23 2.069 0.749 2.903 1.945 0.863 3.043 149.6 103.0 118.9 4.9
H24 1.239 -1.527 3.395 1.306 -1.477 3.525 81.7 -144.3 228.4 14.0
H25 -1.119 -3.271 1.883 -1.233 -3.302 1.795 -165.0 -21.4 -21.0 10.7
H26 0.071 -3.462 2.964 0.079 -3.422 2.987 -8.8 26.2 -41.9 0.0
H27 2.204 -4.966 0.900 2.196 -4.956 0.816 5.7 4.3 13.1 -0.6
H28 -0.836 -1.654 -0.194 -0.768 -1.663 -0.207 30.8 -3.1 15.5 1.0

Sum of the work: 176.1 kcal/mol. Energy above the relaxed shape: 178.6 kcal/mol

**CC(C)C(=O)/C=C\[C@H](O)Cc1ccccc1**

atom x y z x0 y0 z0 Fx Fy Fz work
C1 2.558 1.677 -0.691 2.368 1.728 -0.672 -94.1 59.9 83.6 11.3
C2 1.005 2.217 -0.362 0.967 2.202 -0.328 29.0 -24.9 67.6 0.8
C3 1.113 3.553 0.625 0.998 3.527 0.440 -191.1 9.7 -232.3 32.3
C4 0.266 1.087 0.535 0.229 1.184 0.518 -122.2 182.7 -157.5 12.5
O5 0.807 0.317 1.132 0.844 0.349 1.160 123.1 -157.0 124.2 1.5
C6 -1.279 1.218 0.470 -1.248 1.314 0.513 178.9 52.1 -30.4 4.6
C7 -2.105 0.488 1.010 -2.176 0.477 1.005 -173.8 -119.0 92.0 6.6
C8 -2.089 -0.914 1.847 -2.056 -0.843 1.718 40.8 116.4 -47.2 7.8
O9 -0.975 -0.932 2.661 -0.980 -0.963 2.606 -112.0 -57.2 106.4 -1.8
C10 -1.971 -1.903 0.793 -2.101 -2.002 0.692 -103.4 -94.1 -60.2 14.4
C11 -0.829 -2.013 -0.212 -0.903 -2.040 -0.211 -42.4 41.3 -20.8 1.0
C12 -0.981 -1.322 -1.471 -0.915 -1.402 -1.452 147.0 -90.1 43.6 8.9
C13 0.261 -1.447 -2.301 0.219 -1.384 -2.257 -133.8 32.0 39.6 4.7
C14 1.319 -2.096 -1.903 1.386 -2.008 -1.829 116.0 15.8 -87.8 1.3
C15 1.251 -2.679 -0.732 1.406 -2.657 -0.600 299.5 -106.3 19.9 23.4
C16 0.371 -2.742 0.114 0.270 -2.672 0.202 -245.2 17.2 198.1 21.7
H17 2.893 2.477 -1.273 2.870 2.468 -1.295 33.3 12.8 -22.1 -0.2
H18 2.949 1.557 0.333 2.952 1.583 0.234 10.3 10.0 -16.1 0.9
H19 2.430 0.742 -1.055 2.341 0.779 -1.206 2.7 -60.5 -43.2 2.0
H20 0.376 2.465 -1.227 0.388 2.346 -1.244 9.7 -2.5 3.4 0.2
H21 1.626 3.414 1.395 1.560 3.404 1.367 101.5 -17.0 146.9 -5.3
H22 1.350 4.253 -0.190 1.489 4.294 -0.158 26.9 8.6 25.4 2.5
H23 -0.028 3.934 0.746 -0.001 3.880 0.692 57.8 -26.1 15.1 1.1
H24 -1.537 2.099 0.052 -1.613 2.188 -0.015 -26.0 59.9 -37.7 4.9
H25 -3.175 0.807 0.863 -3.207 0.762 0.811 20.0 -8.2 4.6 -0.3
H26 -3.060 -0.813 2.357 -2.955 -0.943 2.331 16.8 -22.2 6.5 2.2
H27 -0.242 -0.647 2.268 -0.188 -0.609 2.166 101.9 44.4 -67.5 7.0
H28 -3.039 -1.867 0.166 -3.017 -1.918 0.102 59.1 6.9 26.4 -0.4
H29 -2.189 -2.902 1.258 -2.162 -2.923 1.273 18.5 10.7 -4.5 0.1
H30 -1.803 -0.863 -1.847 -1.822 -0.917 -1.792 -53.3 30.7 -14.7 -0.7
H31 0.169 -1.000 -3.195 0.191 -0.888 -3.217 3.7 35.9 -72.6 2.8
H32 2.357 -2.072 -2.482 2.269 -1.997 -2.453 -60.1 -3.6 25.5 2.9
H33 2.396 -3.190 -0.214 2.308 -3.150 -0.263 -72.0 30.0 -46.5 4.9
H34 0.219 -3.140 1.244 0.292 -3.169 1.163 32.8 11.6 -67.9 3.8

Sum of the work: 179.5 kcal/mol. Energy above the relaxed shape: 180.9 kcal/mol

**C[S@](=O)[C@@H]1N[C@H]1C(F)F**

atom x y z x0 y0 z0 Fx Fy Fz work
C1 2.102 -0.931 0.508 2.081 -0.900 0.487 -12.7 79.9 -52.6 1.9
S2 0.644 -1.233 1.347 0.581 -1.268 1.399 -71.3 -59.0 1.7 3.3
O3 -0.130 -2.369 0.641 -0.112 -2.375 0.692 31.1 28.7 21.7 0.7
C4 -0.325 0.153 0.850 -0.313 0.215 0.893 44.4 99.4 31.4 4.0
N5 -1.718 0.050 0.715 -1.744 0.048 0.692 -0.4 84.3 -10.4 0.0
C6 -0.963 0.202 -0.514 -0.867 0.213 -0.472 56.7 -42.2 27.9 3.1
C7 -1.014 1.501 -1.165 -1.018 1.506 -1.197 6.1 5.0 -18.4 0.3
F8 0.199 1.856 -1.735 0.173 1.857 -1.757 -16.2 -5.9 14.0 0.1
F9 -1.871 1.332 -2.180 -1.905 1.374 -2.212 -15.6 15.8 -21.7 0.9
H10 2.458 0.077 0.846 2.492 0.042 0.849 0.3 -22.2 -2.9 0.4
H11 2.749 -1.693 0.710 2.779 -1.710 0.678 43.2 -42.5 15.5 0.8
H12 1.923 -0.857 -0.588 1.840 -0.839 -0.572 0.8 -3.5 16.0 0.1
H13 0.025 1.180 1.423 0.007 1.125 1.386 -15.7 -58.7 -37.1 2.4
H14 -1.949 -0.848 0.811 -1.967 -0.945 0.768 -36.8 -105.9 9.3 5.3
H15 -0.686 -0.713 -1.100 -0.677 -0.658 -1.088 -16.8 23.6 7.7 0.6
H16 -1.359 2.292 -0.503 -1.352 2.314 -0.549 2.8 3.1 -2.3 0.1

Sum of the work: 24.1 kcal/mol. Energy above the relaxed shape: 24.3 kcal/mol